Tautomeric equilibria (computed, gas phase, 298.15 K, ±0.5 kcal/mol):

tautomer A,tautomer B,ΔH (A to B) (kcal/mol),ΔG (A to B) (kcal/mol)
OCC(=S)CC1CCC1,OCC(S)=CC1CCC1,2.2,1.8
OCC(=S)CC1CCC1,OC=C(S)CC1CCC1,-2.6,-2.8
OCC(=S)CC1CCC1,O=CC(S)CC1CCC1,-6.5,-6.9
O=C(O)CC#CCBr,OC(O)=CC#CCBr,15.4,15.6
C=CC1CC(O)CCC1=O,CC=C1CC(O)CC=C1O,3.2,3.0
C=CC1CC(O)CCC1=O,CC=C1CC(O)CCC1=O,-3.3,-3.8
C=CC1CC(O)CCC1=O,C=CC1=C(O)CCC(O)C1,4.7,4.9
C=CC1CC(O)CCC1=O,C=CC1CC(O)CC=C1O,9.5,9.6
CC(=O)OC(CF)CCl,C=C(O)OC(CF)CCl,27.4,27.9
CCOC(=O)C(N)C=O,CCOC(=O)C(=N)CO,3.0,3.3
CCOC(=O)C(N)C=O,CCOC(=O)C(N)=CO,-1.5,-1.5
CCOC(=O)C(N)C=O,CCOC(O)C(=N)C=O,21.2,21.3
C=CC(OC(=O)CC=O)C(=O)OC,C=CC(OC(O)=CC=O)=C(O)OC,28.9,30.7
C=CC(OC(=O)CC=O)C(=O)OC,C=CC(OC(=O)C=CO)=C(O)OC,21.3,22.8
C=CC(OC(=O)CC=O)C(=O)OC,C=CC(OC(=O)CC=O)=C(O)OC,21.5,22.0
CC(=O)C(N)C(=O)NCS(C)(=O)=O,CC(O)C(=N)C(O)=NCS(C)(=O)=O,19.5,20.2
CC(=O)C(N)C(=O)NCS(C)(=O)=O,C=C(O)C(N)C(=O)NCS(C)(=O)=O,11.1,12.3
CC(=O)C(N)C(=O)NCS(C)(=O)=O,CC(O)C(=N)C(=O)NCS(C)(=O)=O,8.6,8.9
CC(=O)C(N)C(=O)NCS(C)(=O)=O,C=C(O)C(N)=C(O)NCS(C)(=O)=O,29.1,30.1